# Conformers of C=CCN/C=C\C(C)C (calculated, gas phase, atoms numbered as in the SMILES, hydrogens last, ±0.004 eV)

conformer,shape,ΔE (eV)
1,C1-C2-C3-N4 1°; C2-C3-N4-C5 -74°; C3-N4-C5-C6 151°; C5-C6-C7-C8 82°,0.000
2,C1-C2-C3-N4 122°; C2-C3-N4-C5 168°; C3-N4-C5-C6 146°; C5-C6-C7-C8 -152°,0.014
3,C1-C2-C3-N4 8°; C2-C3-N4-C5 -168°; C3-N4-C5-C6 -148°; C5-C6-C7-C8 -82°,0.028
4,C1-C2-C3-N4 -122°; C2-C3-N4-C5 -74°; C3-N4-C5-C6 149°; C5-C6-C7-C8 138°,0.031
5,C1-C2-C3-N4 -118°; C2-C3-N4-C5 65°; C3-N4-C5-C6 -147°; C5-C6-C7-C8 152°,0.041